**Conformers, computed (gas phase, atoms numbered as in the SMILES, hydrogens last, machine-learned potential, ±0.4 kJ/mol)**

CN(c1cocn1)c1cccc2ccccc12:

conformer: shape | ΔE (kJ/mol)
1: C1-N2-C3-C4 -139°; C1-N2-C8-C9 28° | 0.0
2: C1-N2-C3-C4 3°; C1-N2-C8-C9 101° | 4.6
3: C1-N2-C3-C4 -161°; C1-N2-C8-C9 93° | 5.1

C=C[C@@H]1C[C@H]1c1ccc(C#N)cc1:

1: C1-C2-C3-C4 -16°; C4-C5-C6-C7 -149° | 0.0
2: C1-C2-C3-C4 88°; C4-C5-C6-C7 -150° | 2.1
3: C1-C2-C3-C4 -18°; C4-C5-C6-C7 119° | 6.4

CC(=O)[C@@H](CO)[C@@H]1CC[C@@H]2CCCCC[C@@H]2C1:

1: C1-C2-C4-C5 123°; C2-C4-C5-O6 70°; C4-C5-O6-H24 -49°; C2-C4-C7-C8 -179°; C4 on C7 equatorial; C11 on C10 axial; C15 on C16 equatorial; hydrogen bond O6-H···O3 2.05 Å | 0.0
2: C1-C2-C4-C5 170°; C2-C4-C5-O6 65°; C4-C5-O6-H24 -64°; C2-C4-C7-C8 -53°; C4 on C7 equatorial; C11 on C10 axial; C15 on C16 equatorial; hydrogen bond O6-H···O3 2.12 Å | 3.2
3: C1-C2-C4-C5 168°; C2-C4-C5-O6 66°; C4-C5-O6-H24 -64°; C2-C4-C7-C8 -51°; C4 on C7 equatorial; C11 on C10 axial; C15 on C16 equatorial; hydrogen bond O6-H···O3 2.13 Å | 9.2
4: C1-C2-C4-C5 158°; C2-C4-C5-O6 68°; C4-C5-O6-H24 -62°; C2-C4-C7-C8 93°; C4 on C7 equatorial; C11 on C10 axial; C15 on C16 equatorial; hydrogen bond O6-H···O3 2.08 Å | 13.7
5: C1-C2-C4-C5 125°; C2-C4-C5-O6 -68°; C4-C5-O6-H24 163°; C2-C4-C7-C8 55°; C4 on C7 equatorial; C11 on C10 axial; C15 on C16 equatorial | 15.3

CC(=O)[C@@H](CO)[C@@H]1CC[C@@H]2CCCCC[C@H]2C1:

1: C1-C2-C4-C5 125°; C2-C4-C5-O6 70°; C4-C5-O6-H24 -49°; C2-C4-C7-C8 -175°; C4 on C7 axial; C11 on C10 equatorial; C15 on C16 equatorial; hydrogen bond O6-H···O3 2.06 Å | 0.0
2: C1-C2-C4-C5 121°; C2-C4-C5-O6 70°; C4-C5-O6-H24 -48°; C2-C4-C7-C8 -176°; hydrogen bond O6-H···O3 2.05 Å | 10.7
3: C1-C2-C4-C5 -87°; C2-C4-C5-O6 -61°; C4-C5-O6-H24 30°; C2-C4-C7-C8 -174°; C4 on C7 axial; C11 on C10 equatorial; C15 on C16 equatorial; hydrogen bond O6-H···O3 2.17 Å | 12.6
4: C1-C2-C4-C5 125°; C2-C4-C5-O6 71°; C4-C5-O6-H24 -49°; C2-C4-C7-C8 -176°; hydrogen bond O6-H···O3 2.05 Å | 14.9
5: C1-C2-C4-C5 110°; C2-C4-C5-O6 -60°; C4-C5-O6-H24 173°; C2-C4-C7-C8 -176° | 18.4

CC(=O)[C@@H](CO)[C@@H]1CC[C@H]2CCCCC[C@@H]2C1:

1: C1-C2-C4-C5 121°; C2-C4-C5-O6 70°; C4-C5-O6-H24 -48°; C2-C4-C7-C8 -176°; C4 on C7 equatorial; C11 on C10 equatorial; C15 on C16 equatorial; hydrogen bond O6-H···O3 2.06 Å | 0.0
2: C1-C2-C4-C5 169°; C2-C4-C5-O6 66°; C4-C5-O6-H24 -63°; C2-C4-C7-C8 -52°; C4 on C7 equatorial; C11 on C10 equatorial; C15 on C16 equatorial; hydrogen bond O6-H···O3 2.12 Å | 3.6
3: C1-C2-C4-C5 111°; C2-C4-C5-O6 -58°; C4-C5-O6-H24 171°; C2-C4-C7-C8 -177°; C4 on C7 equatorial; C11 on C10 equatorial; C15 on C16 equatorial | 6.9
4: C1-C2-C4-C5 158°; C2-C4-C5-O6 68°; C4-C5-O6-H24 -63°; C2-C4-C7-C8 95°; C4 on C7 equatorial; C11 on C10 equatorial; C15 on C16 equatorial; hydrogen bond O6-H···O3 2.08 Å | 8.2
5: C1-C2-C4-C5 142°; C2-C4-C5-O6 -71°; C4-C5-O6-H24 161°; C2-C4-C7-C8 -75°; C4 on C7 equatorial; C11 on C10 equatorial; C15 on C16 equatorial | 11.1

N#Cc1ccc(N2C[C@@H]2c2ccco2)cc1:

1: C5-C6-N7-C8 136°; C8-C9-C10-C11 168° | 0.0
2: C5-C6-N7-C8 -130°; C8-C9-C10-C11 -70° | 1.4